Electron affinities of radicals (computed, gas phase, 298.15 K, machine-learned potential, ±0.5 kcal/mol):

radical: anion; electron affinity (kcal/mol)
[C]#CCN=CCCO: [C-]#CCN=CCCO; 77.4
C#CCN=CCC[O]: C#CCN=CCC[O-]; 51.8
CP(C)[C]1COC1=O: CP(C)[C-]1COC1=O; 50.6
[C]#CCC=C(C)O: [C-]#CCC=C(C)O; 78.9
C#CCC=C(C)[O]: C#CCC=C(C)[O-]; 44.5